**Calculated proton affinities of O=c1cc(C2CO2)cc[nH]1 (isolated molecules, 298.15 K, ±0.5 kcal/mol)**

| ion formed | atom | proton affinity (kcal/mol) |
| --- | --- | --- |
| O=c1cc(C2C[OH+]2)cc[nH]1 | O | 185.2 |